## Heats of reaction, computed (gas phase, 298.15 K, ±0.6 kcal/mol)

{"reaction": "CC(C)C(C)(C)Cl + hydrogen chloride, Cl -> CC(C)C(C)C + chlorine, ClCl", "type": "reverse of the chlorination of a saturated carbon", "heat_of_reaction_kcal_per_mol": 33.7, "gibbs_energy_of_reaction_kcal_per_mol": 33.1}
{"reaction": "ethane, CC + CCC(C)C -> CC(C)C(C)C + methane, C", "type": "reverse of the exchange of groups with methane", "heat_of_reaction_kcal_per_mol": -3.1, "gibbs_energy_of_reaction_kcal_per_mol": -1.6}
{"reaction": "bromomethane, CBr + CC(C)C(C)C -> CC(C)C(C)CBr + methane, C", "type": "reverse of the exchange of groups with methane", "heat_of_reaction_kcal_per_mol": -5.1, "gibbs_energy_of_reaction_kcal_per_mol": -3.9}
{"reaction": "C=C(C)C(C)C + hydrogen bromide, Br -> CC(C)C(C)CBr", "type": "reverse of the loss of hydrogen bromide", "heat_of_reaction_kcal_per_mol": -15.1, "gibbs_energy_of_reaction_kcal_per_mol": -4.0}
{"reaction": "CC(C)C(C)CC(N)=O -> CC(C)C(C)CC#N + water, O", "type": "reverse of the addition of water to the C≡N bond", "heat_of_reaction_kcal_per_mol": 15.9, "gibbs_energy_of_reaction_kcal_per_mol": 4.9}
{"reaction": "hydrogen cyanide, C#N + CCC(C)C(C)C -> CC(C)C(C)CC#N + methane, C", "type": "reverse of the exchange of groups with methane", "heat_of_reaction_kcal_per_mol": -11.9, "gibbs_energy_of_reaction_kcal_per_mol": -11.5}
{"reaction": "CC(C)CC(C)C(C)C -> CC(C)C(C)CC1CC1 + hydrogen, [H][H]", "type": "reverse of the opening of the three-membered ring with hydrogen", "heat_of_reaction_kcal_per_mol": 37.4, "gibbs_energy_of_reaction_kcal_per_mol": 29.1}
{"reaction": "CC(C)C(C)C(Cl)C1CC1 + hydrogen chloride, Cl -> CC(C)C(C)CC1CC1 + chlorine, ClCl", "type": "reverse of the chlorination of a saturated carbon", "heat_of_reaction_kcal_per_mol": 32.1, "gibbs_energy_of_reaction_kcal_per_mol": 31.3}
{"reaction": "CC(C)C(C)C + fluoromethane, CF -> CC(C)C(C)CF + methane, C", "type": "reverse of the exchange of groups with methane", "heat_of_reaction_kcal_per_mol": -6.0, "gibbs_energy_of_reaction_kcal_per_mol": -5.2}
{"reaction": "CC(C)C(C)(Cl)CF + hydrogen chloride, Cl -> CC(C)C(C)CF + chlorine, ClCl", "type": "reverse of the chlorination of a saturated carbon", "heat_of_reaction_kcal_per_mol": 32.7, "gibbs_energy_of_reaction_kcal_per_mol": 31.7}
{"reaction": "CC(CS)C(C)(C)Cl + hydrogen chloride, Cl -> CC(C)C(C)CS + chlorine, ClCl", "type": "reverse of the chlorination of a saturated carbon", "heat_of_reaction_kcal_per_mol": 32.8, "gibbs_energy_of_reaction_kcal_per_mol": 32.1}
{"reaction": "CC(C)C(C)(Cl)CS + hydrogen chloride, Cl -> CC(C)C(C)CS + chlorine, ClCl", "type": "reverse of the chlorination of a saturated carbon", "heat_of_reaction_kcal_per_mol": 33.3, "gibbs_energy_of_reaction_kcal_per_mol": 32.3}